**Effects of one substituent, calculated (isolated molecules, 298.15 K, from a machine-learned potential, ±0.5 kcal/mol)**

Bond dissociation enthalpy

substituent      molecule          product                   bond dissociation enthalpy (kcal/mol)
ethyl            CCCNC(=O)NC       CCCNC(=O)[N]C + [H]       100.7
methoxycarbonyl  CNC(=O)NCC(=O)OC  C[N]C(=O)NCC(=O)OC + [H]  101.7
mercapto         CNC(=O)NCS        C[N]C(=O)NCS + [H]        102.1
methoxy          CNC(=O)NCOC       C[N]C(=O)NCOC + [H]       102.6
hydroxy          CNC(=O)NCO        C[N]C(=O)NCO + [H]        102.9

substituent    molecule            product                     bond dissociation enthalpy (kcal/mol)
4-cyanophenyl  CC(O)c1ccc(C#N)cc1  [CH3] + N#Cc1ccc([CH]O)cc1  73.9
H              CCO (ethanol)       [CH3] + [CH2]O              87.0
cyanomethyl    CC(O)CC#N           [CH3] + N#CC[CH]O           89.0
bromo          CC(O)Br             [CH3] + O[CH]Br             89.3
methoxy        COC(C)O             CO[CH]O + [CH3]             89.9

Proton affinity

substituent   molecule               product                    proton affinity (kcal/mol)
carboxy       CP(C)CC(=O)C(O)C(=O)O  CP(C)CC(=[OH+])C(O)C(=O)O  202.3
chloromethyl  CP(C)CC(=O)C(O)CCl     CP(C)CC(=[OH+])C(O)CCl     203.7
H             CP(C)CC(=O)CO          CP(C)CC(=[OH+])CO          205.0
propargyl     C#CCC(O)C(=O)CP(C)C    C#CCC(O)C(=[OH+])CP(C)C    207.1
silyl         CP(C)CC(=O)C(O)[SiH3]  CP(C)CC(=[OH+])C(O)[SiH3]  208.0